Bond dissociation enthalpies (computed, isolated molecules, 298.15 K, some bonds left out, machine-learned potential, ±0.019 eV)

CC1(C=O)CC1:

bond,radicals formed,bond dissociation enthalpy (eV)
C-C,[CH3] (methyl radical) + O=C[C]1CC1,4.171
C-C,C[C]1CC1 + [CH]=O (formyl radical),4.077
C-H,[CH2]C1(C=O)CC1 + [H] (hydrogen atom),4.314
C-H,CC1([C]=O)CC1 + [H] (hydrogen atom),3.906
C-H,CC1(C=O)[CH]C1 + [H] (hydrogen atom),4.740

CC1(CCO)CCC1F:

bond,radicals formed,bond dissociation enthalpy (eV)
C-C,[CH3] (methyl radical) + OCC[C]1CCC1F,3.785
C-C,C[C]1CCC1F + [CH2]CO,3.855
C-C,[CH2]C1(C)CCC1F + [CH2]O,3.707
C-O,[CH2]CC1(C)CCC1F + [OH] (hydroxyl radical),4.057
C-F,CC1(CCO)[CH]CC1 + [F] (fluorine atom),5.084
C-H,[CH2]C1(CCO)CCC1F + [H] (hydrogen atom),4.399
C-H,CC1([CH]CO)CCC1F + [H] (hydrogen atom),4.303
C-H,CC1(C[CH]O)CCC1F + [H] (hydrogen atom),4.027
O-H,CC1(CC[O])CCC1F + [H] (hydrogen atom),4.584
C-H,CC1(CCO)[CH]CC1F + [H] (hydrogen atom),4.402
C-H,CC1(CCO)C[CH]C1F + [H] (hydrogen atom),4.338
C-H,CC1(CCO)CC[C]1F + [H] (hydrogen atom),4.330

CC1(CNN)CC1:

bond,radicals formed,bond dissociation enthalpy (eV)
C-C,[CH3] (methyl radical) + NNC[C]1CC1,4.224
C-C,C[C]1CC1 + [CH2]NN,3.895
N-N,CC1(C[NH])CC1 + [NH2] (amino radical),2.777
C-H,[CH2]C1(CNN)CC1 + [H] (hydrogen atom),4.300
C-H,CC1([CH]NN)CC1 + [H] (hydrogen atom),4.024
N-H,CC1(C[N]N)CC1 + [H] (hydrogen atom),3.457
N-H,CC1(CN[NH])CC1 + [H] (hydrogen atom),3.533
C-H,CC1(CNN)[CH]C1 + [H] (hydrogen atom),4.705